Deprotonation enthalpies, computed (isolated molecules, 298.15 K, from a machine-learned potential, ±0.02 eV):

CS(=O)C(O)C=CC=O

ion formed,atom,deprotonation enthalpy (eV)
CS(=O)C([O-])C=CC=O,O,14.731
[CH2-]S(=O)C(O)C=CC=O,C,15.409

O=[N+]([O-])C1CCN(O)C1

ion formed,atom,deprotonation enthalpy (eV)
O=[N+]([O-])[C-]1CCN(O)C1,C,15.288
O=[N+]([O-])C1CCN([O-])C1,O,15.716

CNC1CCCC(O)C1

ion formed,atom,deprotonation enthalpy (eV)
CNC1CCCC([O-])C1,O,16.180
C[N-]C1CCCC(O)C1,N,16.750